## Reaction thermochemistry (computed, isolated molecules, 298.15 K, ±0.6 kcal/mol)

reaction,ΔH (kcal/mol),ΔG (kcal/mol)
Cc1ncc(S)cn1 + ClCl (chlorine) → Cc1ncc(S)c(Cl)n1 + Cl (hydrogen chloride),-31.4,-30.5
Cc1ncc(S)cn1 + ClCl (chlorine) → Sc1cnc(CCl)nc1 + Cl (hydrogen chloride),-25.4,-24.2
Cc1ncc(S)cn1 + O[N+](=O)[O-] (nitric acid) → Cc1ncc(S)c([N+](=O)[O-])n1 + O (water),-25.9,-23.8